## Proton affinities, calculated (gas phase, 298.15 K, from a machine-learned potential, ±2 kJ/mol)

### CC(C)(C)c1nc(C(O)C2CCC2)c[nH]1

{"ion_formed": "CC(C)(C)c1[nH]cc(C(O)C2CCC2)[nH+]1", "atom": "N", "proton_affinity_kj_per_mol": 1002}

### C=CCS(=O)(=O)NCO

{"ion_formed": "C=CCS(=O)(=[OH+])NCO", "atom": "O", "proton_affinity_kj_per_mol": 816}
{"ion_formed": "C=CCS(=O)(=O)NC[OH2+]", "atom": "O", "proton_affinity_kj_per_mol": 804}

### Cc1ccc(S)s1

{"ion_formed": "Cc1ccc([SH2+])s1", "atom": "S", "proton_affinity_kj_per_mol": 789}

### NC(=O)C=NO

{"ion_formed": "NC(=[OH+])C=NO", "atom": "O", "proton_affinity_kj_per_mol": 849}
{"ion_formed": "NC(=O)C=[NH+]O", "atom": "N", "proton_affinity_kj_per_mol": 839}

### CC(=O)C1CCCC([N+](=O)[O-])N1

{"ion_formed": "CC(=O)C1CCCC([N+](=O)[O-])[NH2+]1", "atom": "N", "proton_affinity_kj_per_mol": 897}

### CCNC(=O)OCC(F)(F)F

{"ion_formed": "CCNC(=[OH+])OCC(F)(F)F", "atom": "O", "proton_affinity_kj_per_mol": 837}

### C=CC(O)C(C)(C)C

{"ion_formed": "C=CC([OH2+])C(C)(C)C", "atom": "O", "proton_affinity_kj_per_mol": 814}

### CC(=O)Nc1cc(Br)cc(C(C)(C)C)n1

{"ion_formed": "CC(=O)Nc1cc(Br)cc(C(C)(C)C)[nH+]1", "atom": "N", "proton_affinity_kj_per_mol": 971}

### CN(C)CC(C)(C)C(Oc1nnon1)OC(F)(F)F

{"ion_formed": "C[NH+](C)CC(C)(C)C(Oc1nnon1)OC(F)(F)F", "atom": "N", "proton_affinity_kj_per_mol": 953}
{"ion_formed": "CN(C)CC(C)(C)C(Oc1n[nH+]on1)OC(F)(F)F", "atom": "N", "proton_affinity_kj_per_mol": 742}

### CP(C)(=O)C=CC1CC1

{"ion_formed": "CP(C)(=[OH+])C=CC1CC1", "atom": "O", "proton_affinity_kj_per_mol": 938}

### CC(C)c1cccc(NCN)c1

{"ion_formed": "CC(C)c1cccc([NH2+]CN)c1", "atom": "N", "proton_affinity_kj_per_mol": 940}
{"ion_formed": "CC(C)c1cccc(NC[NH3+])c1", "atom": "N", "proton_affinity_kj_per_mol": 924}